Deprotonation enthalpies (calculated, gas phase, 298.15 K, ±2 kJ/mol)

CC(CCCN)c1ccccc1

{"ion_formed": "CC(CCC[NH-])c1ccccc1", "atom": "N", "deprotonation_enthalpy_kj_per_mol": 1631}

C#CCN(C)C(=O)CC(F)(F)F

{"ion_formed": "C#CCN(C)C(=O)[CH-]C(F)(F)F", "atom": "C", "deprotonation_enthalpy_kj_per_mol": 1475}
{"ion_formed": "[C-]#CCN(C)C(=O)CC(F)(F)F", "atom": "C", "deprotonation_enthalpy_kj_per_mol": 1522}

COC1CCC2CCCNC21

{"ion_formed": "COC1CCC2CCC[N-]C21", "atom": "N", "deprotonation_enthalpy_kj_per_mol": 1612}

N#CCCC(=O)N=CC(=O)O

{"ion_formed": "N#CCCC(=O)N=CC(=O)[O-]", "atom": "O", "deprotonation_enthalpy_kj_per_mol": 1323}
{"ion_formed": "N#CC[CH-]C(=O)N=CC(=O)O", "atom": "C", "deprotonation_enthalpy_kj_per_mol": 1386}
{"ion_formed": "N#C[CH-]CC(=O)N=CC(=O)O", "atom": "C", "deprotonation_enthalpy_kj_per_mol": 1486}

Oc1ccc(C(F)(F)F)o1

{"ion_formed": "[O-]c1ccc(C(F)(F)F)o1", "atom": "O", "deprotonation_enthalpy_kj_per_mol": 1366}

NC1CCC(=O)C(N)C1

{"ion_formed": "NC1C[CH-]C(=O)C(N)C1", "atom": "C", "deprotonation_enthalpy_kj_per_mol": 1517}
{"ion_formed": "N[C-]1CC(N)CCC1=O", "atom": "C", "deprotonation_enthalpy_kj_per_mol": 1520}
{"ion_formed": "[NH-]C1CC(N)CCC1=O", "atom": "N", "deprotonation_enthalpy_kj_per_mol": 1597}
{"ion_formed": "[NH-]C1CCC(=O)C(N)C1", "atom": "N", "deprotonation_enthalpy_kj_per_mol": 1605}